Isomers of C6H9N3O3S2 (calculated, isolated molecules, 298.15 K, ±0.03 eV)

| isomer | enthalpy above the lowest of these (eV) |
| --- | --- |
| CSc1c(S(N)(=O)=O)cnn1C(C)=O | 0.000 |
| C=C([C@H](O)Cc1nnsn1)S(C)(=O)=O | 1.039 |
| COC(=O)[C@](C)(Oc1nnns1)SC | 1.063 |